## Computed bonds broken and formed (gas phase, 298.15 K, bond dissociation enthalpies in kJ/mol, ±1.8 kJ/mol)

N-methylacetamide, CNC(C)=O + chlorine, ClCl -> hydrogen chloride, Cl + CNC(=O)CCl; broken H-C in N-methylacetamide, CNC(C)=O 412, Cl-Cl in chlorine, ClCl 242; formed H-Cl in hydrogen chloride, Cl 431, C-Cl in CNC(=O)CCl 337; ΔH 654 - 768 = -114 kJ/mol